A distorted molecule: calculated positions (Å), relaxed positions (Å), forces (meV/Å, ±9) and work on the way back, half of force times distance (meV); atoms in the order of the SMILES, hydrogens last

**C=C/C=C/CO**

atom  x (Å)   y (Å)   z (Å)   x0 (Å)  y0 (Å)  z0 (Å)  Fx (meV/Å)  Fy (meV/Å)  Fz (meV/Å)  work (meV)
C1    0.550   -1.950  1.928   0.582   -1.962  1.988   -943        -3242       3230        101
C2    0.843   -0.954  1.152   0.881   -0.929  1.192   2467        2438        -698        63
C3    -0.024  -0.418  0.130   -0.013  -0.427  0.162   1215        -2897       3462        75
C4    0.275   0.563   -0.596  0.277   0.602   -0.645  1858        4610        -3313       173
C5    -0.617  1.083   -1.659  -0.656  1.117   -1.690  -2609       13          442         44
O6    -0.924  2.470   -1.431  -0.991  2.484   -1.475  561         -152        -1505       13
H7    1.278   -2.259  2.772   1.271   -2.307  2.745   -1381       376         -1614       18
H8    -0.464  -2.513  1.897   -0.360  -2.484  1.894   1913        1064        -57         115
H9    1.858   -0.431  1.281   1.832   -0.422  1.302   -1573       -817        -226        14
H10   -0.929  -0.874  0.093   -0.968  -0.934  0.052   -2680       -1335       -535        103
H11   1.222   1.143   -0.466  1.224   1.120   -0.540  -768        -705        -144        13
H12   -1.610  0.429   -1.776  -1.554  0.493   -1.728  2008        1267        398         106
H13   -0.160  1.129   -2.622  -0.189  1.092   -2.673  458         -303        -610        15
H14   -1.354  2.644   -0.618  -1.336  2.559   -0.583  -526        -320        1172        29

Sum of the work: 883 meV. Energy above the relaxed shape: 888 meV